Computed geometry and vibrations (isolated molecules, Å, at the energy minimum):

COC(=O)CS(=O)(=O)c1ccc(C(C)(F)F)nc1, C10H11F2NO4S:

Harmonic vibrations (cm^-1): 17, 28, 34, 51, 67, 101, 128, 135, 153, 200, 209, 225, 233, 260, 288, 297, 350, 363, 400, 404, 407, 422, 463, 516, 547, 551, 586, 635, 641, 658, 739, 788, 789, 826, 867, 886, 935, 943, 964, 971, 1003, 1040, 1046, 1117, 1131, 1143, 1153, 1185, 1191, 1202, 1219, 1228, 1250, 1276, 1320, 1339, 1342, 1392, 1406, 1425, 1443, 1482, 1487, 1493, 1498, 1506, 1516, 1614, 1636, 1792, 3069, 3072, 3092, 3157, 3158, 3164, 3176, 3191, 3197, 3222, 3239
Zero-point energy: 554.4 kJ/mol
Entropy at 298.15 K (vibrations below 60 cm^-1 counted as 60): 568.4 J/(mol K)
Rotational constants (GHz): 0.761, 0.193, 0.170

29
C10H11F2NO4S
C -1.5727 -4.0041 2.6707
O -0.3778 -3.2254 2.8343
C -0.0605 -2.4739 1.7829
O -0.6750 -2.4438 0.7475
C 1.1638 -1.6412 2.0611
S 0.7288 0.0856 2.2484
O 1.9102 0.7444 2.7135
O -0.4971 0.1394 2.9849
C 0.4092 0.6445 0.6111
C -0.8695 0.5679 0.0770
C -1.0608 1.0399 -1.2123
C 0.0347 1.5605 -1.8926
C -0.0904 2.0657 -3.3164
C 0.5199 3.4135 -3.5636
F 0.4891 1.1444 -4.1396
F -1.4116 2.0916 -3.6592
N 1.2630 1.6490 -1.3772
C 1.4442 1.1939 -0.1396
H -1.6809 -4.5603 3.5935
H -2.4228 -3.3467 2.5127
H -1.4697 -4.6739 1.8219
H 1.8784 -1.7170 1.2450
H 1.6307 -1.9064 3.0069
H -1.6803 0.1567 0.6588
H -2.0298 1.0088 -1.6831
H 0.3893 3.6650 -4.6128
H 0.0264 4.1581 -2.9438
H 1.5750 3.3781 -3.3122
H 2.4360 1.2859 0.2820

COC(=O)CS(=O)(=O)c1cccc2nc(C(F)(F)F)cnc12, C12H9F3N2O4S:

Harmonic vibrations (cm^-1): 14, 19, 30, 51, 61, 99, 101, 116, 152, 165, 171, 199, 207, 235, 265, 284, 307, 323, 332, 370, 388, 412, 443, 480, 500, 508, 528, 564, 566, 591, 603, 612, 646, 675, 708, 744, 757, 798, 823, 838, 854, 889, 924, 947, 953, 963, 1003, 1010, 1045, 1071, 1114, 1134, 1170, 1185, 1187, 1212, 1216, 1219, 1232, 1242, 1251, 1284, 1341, 1371, 1376, 1387, 1400, 1434, 1446, 1481, 1497, 1506, 1508, 1527, 1606, 1618, 1652, 1788, 3070, 3093, 3155, 3169, 3190, 3201, 3207, 3212, 3220
Zero-point energy: 551.8 kJ/mol
Entropy at 298.15 K (vibrations below 60 cm^-1 counted as 60): 601.7 J/(mol K)
Rotational constants (GHz): 0.474, 0.145, 0.137

31
C12H9F3N2O4S
C 1.6465 -2.2370 3.9630
O 0.5167 -1.3735 3.7688
C 0.4481 -0.8221 2.5581
O 1.2599 -0.9865 1.6829
C -0.7800 0.0343 2.4064
S -1.9405 -0.7087 1.2757
O -2.1570 -2.0570 1.7109
O -3.0392 0.1939 1.1426
C -1.0865 -0.8049 -0.2758
C -0.9966 -2.0349 -0.8705
C -0.4164 -2.1740 -2.1536
C 0.0709 -1.0822 -2.8164
C 0.0012 0.1964 -2.2118
N 0.4962 1.2641 -2.8850
C 0.4154 2.4211 -2.2803
C 0.9712 3.6007 -3.0469
F 2.2783 3.4640 -3.2609
F 0.7885 4.7390 -2.3689
F 0.3762 3.7328 -4.2290
C -0.1364 2.5799 -0.9887
N -0.6236 1.5615 -0.3193
C -0.5756 0.3504 -0.9271
H 1.5521 -2.6118 4.9746
H 2.5699 -1.6781 3.8400
H 1.6184 -3.0505 3.2437
H -0.5276 1.0076 1.9938
H -1.3374 0.1283 3.3358
H -1.3806 -2.8965 -0.3437
H -0.3632 -3.1543 -2.6036
H 0.5184 -1.1536 -3.7970
H -0.1674 3.5516 -0.5176

COC(=O)CS(=O)(=O)c1cnccn1, C7H8N2O4S:

Harmonic vibrations (cm^-1): 32, 40, 50, 92, 127, 154, 166, 197, 233, 278, 301, 314, 375, 402, 413, 468, 541, 549, 619, 639, 735, 765, 776, 828, 870, 886, 939, 971, 1001, 1034, 1042, 1062, 1131, 1158, 1186, 1186, 1197, 1214, 1222, 1250, 1316, 1340, 1393, 1427, 1441, 1481, 1493, 1498, 1506, 1576, 1614, 1791, 3072, 3094, 3157, 3168, 3187, 3191, 3203, 3217
Zero-point energy: 416.3 kJ/mol
Entropy at 298.15 K (vibrations below 60 cm^-1 counted as 60): 481.7 J/(mol K)
Rotational constants (GHz): 0.989, 0.478, 0.396

22
C7H8N2O4S
C 0.0095 -1.2935 3.5416
O 0.0422 -1.9118 2.2461
C -0.3477 -1.1185 1.2500
O -0.7372 0.0133 1.3843
C -0.2214 -1.8058 -0.0840
S 1.0629 -1.0354 -1.0527
O 2.2032 -0.8173 -0.2146
O 1.1760 -1.7766 -2.2675
C 0.3644 0.5605 -1.4132
C 1.0692 1.7165 -1.1091
N 0.5655 2.9171 -1.4046
C -0.6352 2.9232 -1.9796
C -1.3367 1.7526 -2.2633
N -0.8339 0.5539 -1.9835
H -1.0024 -0.9792 3.7810
H 0.6690 -0.4306 3.5544
H 0.3533 -2.0534 4.2323
H 0.0795 -2.8465 0.0073
H -1.1403 -1.7108 -0.6584
H 2.0337 1.6691 -0.6254
H -1.0584 3.8891 -2.2198
H -2.3154 1.7842 -2.7212

COC(=O)CS[C@](C)(C[N+](=O)[O-])c1nonc1O, C8H11N3O6S:

Harmonic vibrations (cm^-1): 14, 18, 29, 37, 75, 90, 117, 123, 150, 170, 186, 190, 230, 238, 261, 282, 294, 321, 336, 343, 384, 402, 448, 461, 519, 579, 590, 608, 645, 681, 709, 728, 750, 789, 813, 892, 905, 913, 916, 936, 956, 987, 1034, 1039, 1111, 1142, 1185, 1188, 1202, 1219, 1230, 1236, 1286, 1342, 1344, 1368, 1405, 1420, 1439, 1451, 1480, 1480, 1497, 1502, 1508, 1514, 1575, 1612, 1637, 1802, 3052, 3058, 3070, 3125, 3130, 3142, 3155, 3162, 3186, 3186, 3800
Zero-point energy: 552.8 kJ/mol
Entropy at 298.15 K (vibrations below 60 cm^-1 counted as 60): 580.9 J/(mol K)
Rotational constants (GHz): 0.502, 0.278, 0.233

29
C8H11N3O6S
C -2.0705 1.0252 4.2300
O -1.3406 1.5919 3.1316
C -1.3367 0.8413 2.0244
O -1.9131 -0.2093 1.9207
C -0.4748 1.4866 0.9627
S -0.9869 1.1579 -0.7294
C -0.0058 -0.3154 -1.2379
C -0.4171 -0.5172 -2.6985
C -0.4085 -1.5047 -0.3757
N 0.2095 -2.8063 -0.8133
O -0.3041 -3.8116 -0.3550
O 1.1739 -2.7873 -1.5626
C 1.4433 0.0168 -1.0819
N 2.0962 -0.2424 0.0155
O 3.3644 0.2370 -0.1529
N 3.5052 0.8162 -1.3920
C 2.3458 0.6904 -1.9605
O 2.0690 1.1368 -3.1895
H -1.9753 1.7389 5.0394
H -1.6429 0.0658 4.5074
H -3.1122 0.8877 3.9547
H -0.4818 2.5658 1.0959
H 0.5541 1.1499 1.1098
H 0.1716 -1.3116 -3.1487
H -0.2689 0.3953 -3.2693
H -1.4718 -0.7867 -2.7364
H -1.4816 -1.6598 -0.4035
H -0.1084 -1.3914 0.6613
H 2.8680 1.5399 -3.5463